# Conformers (computed, isolated molecules, atoms numbered as in the SMILES, hydrogens last, ±0.004 eV)

## COC(=O)CC(=O)C(N)=O

| conformer | shape | energy above the lowest (eV) |
| --- | --- | --- |
| 1 | C1-O2-C3-O4 2°; O2-C3-C5-C6 151°; C3-C5-C6-O7 122°; C5-C6-C8-N9 175°; C6-C8-N9-H16 0° | 0.000 |
| 2 | C1-O2-C3-O4 1°; O2-C3-C5-C6 161°; C3-C5-C6-O7 116°; C5-C6-C8-N9 173°; C6-C8-N9-H16 -180° | 0.000 |
| 3 | C1-O2-C3-O4 -4°; O2-C3-C5-C6 -27°; C3-C5-C6-O7 123°; C5-C6-C8-N9 177°; C6-C8-N9-H16 178° | 0.016 |
| 4 | C1-O2-C3-O4 3°; O2-C3-C5-C6 84°; C3-C5-C6-O7 -1°; C5-C6-C8-N9 -180°; C6-C8-N9-H16 180° | 0.030 |
| 5 | C1-O2-C3-O4 -3°; O2-C3-C5-C6 -80°; C3-C5-C6-O7 -3°; C5-C6-C8-N9 180°; C6-C8-N9-H16 180° | 0.031 |

## COC(=O)CC(=O)S

| conformer | shape | energy above the lowest (eV) |
| --- | --- | --- |
| 1 | C1-O2-C3-O4 1°; O2-C3-C5-C6 101°; C3-C5-C6-O7 -127°; C5-C6-S8-H14 -6° | 0.000 |
| 2 | C1-O2-C3-O4 -4°; O2-C3-C5-C6 -82°; C3-C5-C6-O7 -1°; C5-C6-S8-H14 179° | 0.016 |
| 3 | C1-O2-C3-O4 4°; O2-C3-C5-C6 76°; C3-C5-C6-O7 13°; C5-C6-S8-H14 -176° | 0.017 |
| 4 | C1-O2-C3-O4 1°; O2-C3-C5-C6 -174°; C3-C5-C6-O7 89°; C5-C6-S8-H14 178° | 0.041 |
| 5 | C1-O2-C3-O4 4°; O2-C3-C5-C6 82°; C3-C5-C6-O7 0°; C5-C6-S8-H14 1° | 0.058 |

## COC(=O)CC(=O)[Si](C)(C)C

| conformer | shape | energy above the lowest (eV) |
| --- | --- | --- |
| 1 | C1-O2-C3-O4 -1°; O2-C3-C5-C6 -176°; C3-C5-C6-O7 121°; C5-C6-Si8-C9 -11° | 0.000 |
| 2 | C1-O2-C3-O4 0°; O2-C3-C5-C6 85°; C3-C5-C6-O7 -128°; C5-C6-Si8-C9 -79° | 0.015 |
| 3 | C1-O2-C3-O4 0°; O2-C3-C5-C6 -32°; C3-C5-C6-O7 129°; C5-C6-Si8-C9 -4° | 0.034 |

## COC(=O)CC(=O)c1ccc(C)cc1

| conformer | shape | energy above the lowest (eV) |
| --- | --- | --- |
| 1 | C1-O2-C3-O4 1°; O2-C3-C5-C6 48°; C3-C5-C6-O7 -120°; C5-C6-C8-C9 7° | 0.000 |
| 2 | C1-O2-C3-O4 -2°; O2-C3-C5-C6 -53°; C3-C5-C6-O7 119°; C5-C6-C8-C9 -9° | 0.002 |
| 3 | C1-O2-C3-O4 4°; O2-C3-C5-C6 85°; C3-C5-C6-O7 -2°; C5-C6-C8-C9 0° | 0.014 |
| 4 | C1-O2-C3-O4 -1°; O2-C3-C5-C6 141°; C3-C5-C6-O7 117°; C5-C6-C8-C9 174° | 0.031 |

## COCC(=O)CC(=O)C(C)(C)C

| conformer | shape | energy above the lowest (eV) |
| --- | --- | --- |
| 1 | C1-O2-C3-C4 166°; O2-C3-C4-O5 161°; C3-C4-C6-C7 -57°; C4-C6-C7-O8 -22°; C6-C7-C9-C10 167° | 0.000 |
| 2 | C1-O2-C3-C4 -172°; O2-C3-C4-O5 -162°; C3-C4-C6-C7 70°; C4-C6-C7-O8 -6°; C6-C7-C9-C10 163° | 0.039 |
| 3 | C1-O2-C3-C4 81°; O2-C3-C4-O5 -157°; C3-C4-C6-C7 53°; C4-C6-C7-O8 26°; C6-C7-C9-C10 70° | 0.051 |

## COCC(=O)CC(=O)C(F)F

| conformer | shape | energy above the lowest (eV) |
| --- | --- | --- |
| 1 | C1-O2-C3-C4 -170°; O2-C3-C4-O5 -163°; C3-C4-C6-C7 56°; C4-C6-C7-O8 22°; C6-C7-C9-F10 -55° | 0.000 |
| 2 | C1-O2-C3-C4 -76°; O2-C3-C4-O5 144°; C3-C4-C6-C7 29°; C4-C6-C7-O8 95°; C6-C7-C9-F10 21° | 0.034 |
| 3 | C1-O2-C3-C4 -180°; O2-C3-C4-O5 177°; C3-C4-C6-C7 178°; C4-C6-C7-O8 117°; C6-C7-C9-F10 -20° | 0.038 |
| 4 | C1-O2-C3-C4 75°; O2-C3-C4-O5 -147°; C3-C4-C6-C7 -176°; C4-C6-C7-O8 -118°; C6-C7-C9-F10 21° | 0.058 |